Computed conformers (gas phase, atoms numbered as in the SMILES, hydrogens last, from a machine-learned potential, ±0.004 eV)

C=C[C@@H]1C[C@@H](C=O)[C@H]([N+](=O)[O-])[C@]1(Cl)NC(=O)c1cc(O)ns1:

conformer	shape	relative energy (eV)
1	C1-C2-C3-C4 2°; C4-C5-C6-O7 132°; C5-C8-N9-O10 171°; C8-C12-N14-C15 -174°; C12-N14-C15-O16 8°; hydrogen bond N14-H···O10 2.01 Å	0.000
2	C1-C2-C3-C4 -132°; C4-C5-C6-O7 -21°; C5-C8-N9-O10 -83°; C8-C12-N14-C15 43°; C12-N14-C15-O16 -5°	0.020
3	C1-C2-C3-C4 -132°; C4-C5-C6-O7 164°; C5-C8-N9-O10 160°; C8-C12-N14-C15 59°; C12-N14-C15-O16 -3°	0.107
4	C1-C2-C3-C4 -8°; C4-C5-C6-O7 116°; C5-C8-N9-O10 134°; C8-C12-N14-C15 173°; C12-N14-C15-O16 8°; hydrogen bond N14-H···O11 1.96 Å	0.123
5	C1-C2-C3-C4 -8°; C4-C5-C6-O7 117°; C5-C8-N9-O10 133°; C8-C12-N14-C15 174°; C12-N14-C15-O16 3°; hydrogen bond N14-H···O11 1.96 Å	0.146

C=C[C@@H]1C[C@H](C=O)[C@@H]([N+](=O)[O-])[C@@]1(Cl)NC(=O)c1cc(O)ns1:

conformer	shape	relative energy (eV)
1	C1-C2-C3-C4 -131°; C4-C5-C6-O7 18°; C5-C8-N9-O10 87°; C8-C12-N14-C15 -43°; C12-N14-C15-O16 8°	0.000
2	C1-C2-C3-C4 -129°; C4-C5-C6-O7 102°; C5-C8-N9-O10 -99°; C8-C12-N14-C15 -48°; C12-N14-C15-O16 8°	0.063
3	C1-C2-C3-C4 3°; C4-C5-C6-O7 -122°; C5-C8-N9-O10 50°; C8-C12-N14-C15 172°; C12-N14-C15-O16 -5°; hydrogen bond N14-H···O10 1.98 Å	0.130
4	C1-C2-C3-C4 -6°; C4-C5-C6-O7 17°; C5-C8-N9-O10 -88°; C8-C12-N14-C15 -43°; C12-N14-C15-O16 6°	0.137
5	C1-C2-C3-C4 -132°; C4-C5-C6-O7 18°; C5-C8-N9-O10 -87°; C8-C12-N14-C15 -41°; C12-N14-C15-O16 5°	0.171

FC/C=N\CC1CC1:

conformer	shape	relative energy (eV)
1	F1-C2-C3-N4 -178°; C3-N4-C5-C6 -173°; N4-C5-C6-C7 -35°	0.000
2	F1-C2-C3-N4 -179°; C3-N4-C5-C6 120°; N4-C5-C6-C7 -87°	0.017
3	F1-C2-C3-N4 178°; C3-N4-C5-C6 161°; N4-C5-C6-C7 -157°	0.022
4	F1-C2-C3-N4 -56°; C3-N4-C5-C6 103°; N4-C5-C6-C7 147°	0.080

CCC(=S)OCCC(C)=O:

conformer	shape	relative energy (eV)
1	C1-C2-C3-S4 101°; C2-C3-O5-C6 174°; C3-O5-C6-C7 -176°; O5-C6-C7-C8 68°; C6-C7-C8-C9 -163°	0.000
2	C1-C2-C3-S4 99°; C2-C3-O5-C6 175°; C3-O5-C6-C7 -83°; O5-C6-C7-C8 -67°; C6-C7-C8-C9 160°	0.007
3	C1-C2-C3-S4 96°; C2-C3-O5-C6 177°; C3-O5-C6-C7 -84°; O5-C6-C7-C8 -175°; C6-C7-C8-C9 -177°	0.011
4	C1-C2-C3-S4 99°; C2-C3-O5-C6 180°; C3-O5-C6-C7 179°; O5-C6-C7-C8 -69°; C6-C7-C8-C9 161°	0.013
5	C1-C2-C3-S4 104°; C2-C3-O5-C6 177°; C3-O5-C6-C7 84°; O5-C6-C7-C8 174°; C6-C7-C8-C9 178°	0.014

CS(=O)(=O)c1cscc1S(C)(=O)=O:

conformer	shape	relative energy (eV)
1	C1-S2-C5-C6 107°; C8-C9-S10-C11 108°	0.000
2	C1-S2-C5-C6 19°; C8-C9-S10-C11 -106°	0.355

C=CC/N=C\CC#N:

conformer	shape	relative energy (eV)
1	C1-C2-C3-N4 -5°; C2-C3-N4-C5 89°; N4-C5-C6-C7 -170°	0.000
2	C1-C2-C3-N4 -6°; C2-C3-N4-C5 86°; N4-C5-C6-C7 112°	0.021
3	C1-C2-C3-N4 0°; C2-C3-N4-C5 -179°; N4-C5-C6-C7 -180°	0.023
4	C1-C2-C3-N4 -129°; C2-C3-N4-C5 88°; N4-C5-C6-C7 119°	0.035
5	C1-C2-C3-N4 119°; C2-C3-N4-C5 84°; N4-C5-C6-C7 -127°	0.071